# Reaction energies (computed, gas phase, 298.15 K, ±0.9 kcal/mol)

reaction: reaction enthalpy (kcal/mol) | Gibbs energy of reaction (kcal/mol)
- C[Si](C)(C)CC(C#N)c1ccc(C#N)cc1 + C ⇌ C#N + Cc1ccc(C(C#N)C[Si](C)(C)C)cc1: 7.9 | 6.3
- Cc1ccc(C(C#N)CC(C)C)cc1 + O[N+](=O)[O-] ⇌ Cc1ccc(C(C#N)CC(C)C)c([N+](=O)[O-])c1 + O: -28.0 | -26.0
- Cc1ccc(C(C)C#N)cc1 + ClCl ⇌ Cc1ccc(C(C)C#N)cc1Cl + Cl: -30.0 | -28.8